**Bond strengths, computed (isolated molecules, 298.15 K, machine-learned potential, ±0.5 kcal/mol)**

**COc1cocc1C**

bond,radicals formed,bond dissociation enthalpy (kcal/mol)
C-H,COc1[c]occ1C + hydrogen atom ([H]),120.3
C-H,COc1co[c]c1C + hydrogen atom ([H]),119.4
C-C,COc1[c]coc1 + methyl radical ([CH3]),112.1
C-O,methoxy radical (C[O]) + Cc1[c]coc1,105.2
C-H,[CH2]Oc1cocc1C + hydrogen atom ([H]),98.2
C-H,[CH2]c1cocc1OC + hydrogen atom ([H]),90.7
C-O,methyl radical ([CH3]) + Cc1cocc1[O],58.9

**C=C(C=CCN)C(F)F**

bond,radicals formed,bond dissociation enthalpy (kcal/mol)
C-C,C=[C]C(F)F + [CH]=CCN,116.6
C-H,[CH]=C(C=CCN)C(F)F + hydrogen atom ([H]),113.3
C-H,C=C(C=[C]CN)C(F)F + hydrogen atom ([H]),109.0
C-F,C=C([CH]F)C=CCN + fluorine atom ([F]),107.1
C-H,C=C([C]=CCN)C(F)F + hydrogen atom ([H]),102.7
N-H,C=C(C=CC[NH])C(F)F + hydrogen atom ([H]),99.9
C-C,[CH]=CC(=C)C(F)F + [CH2]N,94.3
C-C,C=[C]C=CCN + F[CH]F,94.3
C-H,C=C(C=CCN)[C](F)F + hydrogen atom ([H]),92.8
C-H,C=C(C=C[CH]N)C(F)F + hydrogen atom ([H]),72.9
C-N,[CH2]C=CC(=C)C(F)F + amino radical ([NH2]),66.4

**CC(CCl)CC=O**

bond,radicals formed,bond dissociation enthalpy (kcal/mol)
C-H,[CH2]C(CCl)CC=O + hydrogen atom ([H]),102.3
C-H,CC([CH]Cl)CC=O + hydrogen atom ([H]),98.3
C-H,C[C](CCl)CC=O + hydrogen atom ([H]),96.5
C-H,CC([CH]C=O)CCl + hydrogen atom ([H]),91.9
C-H,CC(CCl)C[C]=O + hydrogen atom ([H]),89.6
C-C,methyl radical ([CH3]) + O=CC[CH]CCl,88.7
C-C,C[CH]CC=O + [CH2]Cl,88.1
C-Cl,[CH2]C(C)CC=O + chlorine atom ([Cl]),86.0
C-C,[CH2]C(C)CCl + formyl radical ([CH]=O),84.5
C-C,C[CH]CCl + [CH2]C=O,80.9

**NC(O)C(=O)NCO**

bond,radicals formed,bond dissociation enthalpy (kcal/mol)
N-H,NC(O)C(=O)[N]CO + hydrogen atom ([H]),112.3
O-H,NC([O])C(=O)NCO + hydrogen atom ([H]),108.7
O-H,NC(O)C(=O)NC[O] + hydrogen atom ([H]),107.6
C-N,NC(O)[C]=O + [NH]CO,104.0
N-H,[NH]C(O)C(=O)NCO + hydrogen atom ([H]),102.6
C-N,[NH]C(=O)C(N)O + [CH2]O,101.7
C-H,NC(O)C(=O)N[CH]O + hydrogen atom ([H]),92.5
C-O,[CH2]NC(=O)C(N)O + hydroxyl radical ([OH]),92.2
C-C,N[CH]O + O=[C]NCO,88.6
C-O,N[CH]C(=O)NCO + hydroxyl radical ([OH]),88.4
C-H,N[C](O)C(=O)NCO + hydrogen atom ([H]),83.2
C-N,amino radical ([NH2]) + O=C([CH]O)NCO,79.5

**COc1csc(S)n1**

bond,radicals formed,bond dissociation enthalpy (kcal/mol)
C-H,COc1[c]sc(S)n1 + hydrogen atom ([H]),117.0
C-O,methoxy radical (C[O]) + Sc1n[c]cs1,104.5
C-H,[CH2]Oc1csc(S)n1 + hydrogen atom ([H]),98.2
C-S,COc1cs[c]n1 + sulfanyl radical ([SH]),87.0
S-H,COc1csc([S])n1 + hydrogen atom ([H]),74.3
C-O,methyl radical ([CH3]) + [O]c1csc(S)n1,58.7

**O=C(CC1CC1)OCO**

bond,radicals formed,bond dissociation enthalpy (kcal/mol)
C-H,O=C(CC1[CH]C1)OCO + hydrogen atom ([H]),108.9
O-H,[O]COC(=O)CC1CC1 + hydrogen atom ([H]),107.4
C-H,O=C(C[C]1CC1)OCO + hydrogen atom ([H]),107.0
C-O,[CH2]OC(=O)CC1CC1 + hydroxyl radical ([OH]),100.6
C-O,O=[C]CC1CC1 + [O]CO,99.1
C-H,O=C(CC1CC1)O[CH]O + hydrogen atom ([H]),98.0
C-C,[CH2]C(=O)OCO + [CH]1CC1,94.7
C-O,[O]C(=O)CC1CC1 + [CH2]O,92.8
C-C,O=[C]OCO + [CH2]C1CC1,91.6
C-H,O=C([CH]C1CC1)OCO + hydrogen atom ([H]),89.9